Computed acidities (isolated molecules, 298.15 K, ±2 kJ/mol):

C#CC(Br)CC:

| ion formed | atom | deprotonation enthalpy (kJ/mol) |
| --- | --- | --- |
| [C-]#CC(Br)CC | C | 1535.9 |

C#CCC(Br)CCC(=C)C:

| ion formed | atom | deprotonation enthalpy (kJ/mol) |
| --- | --- | --- |
| [C-]#CCC(Br)CCC(=C)C | C | 1544.5 |

C#CCC(Br)CCCOC:

| ion formed | atom | deprotonation enthalpy (kJ/mol) |
| --- | --- | --- |
| [C-]#CCC(Br)CCCOC | C | 1555.8 |

C#CCCC(Br)Br:

| ion formed | atom | deprotonation enthalpy (kJ/mol) |
| --- | --- | --- |
| [C-]#CCCC(Br)Br | C | 1552.6 |

C#CCCCC(Br)C(C)C:

| ion formed | atom | deprotonation enthalpy (kJ/mol) |
| --- | --- | --- |
| [C-]#CCCCC(Br)C(C)C | C | 1559.2 |